Calculated enthalpies of isomers (isolated molecules, 298.15 K)

C10H18N2 (±0.9 kJ/mol):

| isomer | enthalpy above the lowest of these (kJ/mol) |
| --- | --- |
| C1C[C@H]2CC[C@H]3NCC[C@H]3[C@@H]2N1 | 0.0 |
| C1C[C@H]2CC[C@H]3NCC[C@H]3[C@H]2N1 | 0.1 |
| C1C[C@H]2CC[C@H]3NCC[C@@H]3[C@@H]2N1 | 47.0 |

C11H12OS2 (±1 kJ/mol):

| isomer | enthalpy above the lowest of these (kJ/mol) |
| --- | --- |
| C=C[C@H](S/C=C/c1cccs1)[C@@H]1CO1 | 0.0 |
| C=C[C@H](S/C=C/c1cccs1)[C@H]1CO1 | 0.6 |
| C=C[C@H](S/C=C\c1cccs1)[C@H]1CO1 | 1.6 |
| C=C[C@H](S/C=C\c1cccs1)[C@@H]1CO1 | 1.8 |

C11H17N3O5 (±1.2 kJ/mol):

| isomer | enthalpy above the lowest of these (kJ/mol) |
| --- | --- |
| CC(=O)N(C=O)[C@H]1CC[C@H](C)[C@@H](/C=N/O)N1C(=O)O | 0.0 |
| CC(=O)N(C=O)[C@H]1CC[C@H](C)[C@@H](/C=N\O)N1C(=O)O | 1.4 |
| CC(=O)N(C=O)[C@H]1CC[C@H](C)[C@H](/C=N/O)N1C(=O)O | 8.0 |
| CC(=O)N(C=O)[C@H]1CC[C@@H](C)[C@H](/C=N/O)N1C(=O)O | 12.3 |

C6H4F6O3 (±3 kJ/mol):

| isomer | enthalpy above the lowest of these (kJ/mol) |
| --- | --- |
| O=C(/C=C/OC(F)(F)F)OCC(F)(F)F | 0.0 |
| O=C[C@H](/C=C/OC(F)(F)F)OC(F)(F)F | 75.2 |

C6H10N2O4 (±0.9 kJ/mol):

| isomer | enthalpy above the lowest of these (kJ/mol) |
| --- | --- |
| CO/C(C[N+](=O)[O-])=N/CC(C)=O | 0.0 |
| CO/C(C[N+](=O)[O-])=N\CC(C)=O | 16.8 |

C5H14N4O (±0.8 kJ/mol):

| isomer | enthalpy above the lowest of these (kJ/mol) |
| --- | --- |
| NN[C@H]1CNCN[C@H](O)C1 | 0.0 |
| NN[C@H]1CNCN[C@@H](O)C1 | 2.6 |

C4H4O3 (±1.4 kJ/mol):

| isomer | enthalpy above the lowest of these (kJ/mol) |
| --- | --- |
| CC(=C=O)C(=O)O | 0.0 |
| C=CC(=O)C(=O)O | 25.9 |
| COC(=O)C=C=O | 47.9 |
| O=C[C@H]1COC1=O | 74.9 |
| Oc1ccc(O)o1 | 81.6 |
| O=CCC(=O)C=O | 90.3 |
| O=C=C(C=O)CO | 100.9 |
| O=C=C(O)CC=O | 161.0 |
| O=CC(=O)[C@H]1CO1 | 194.6 |
| C#CCC(=O)OO | 378.8 |
| C#C[C@H]1OCOO1 | 492.6 |
| C#C[C@H]1COOO1 | 688.2 |

C7H10O4 (±0.9 kJ/mol):

| isomer | enthalpy above the lowest of these (kJ/mol) |
| --- | --- |
| COC(=O)/C(C)=C\CC(=O)O | 0.0 |
| COC(=O)/C(C)=C/CC(=O)O | 1.6 |